Calculated enthalpies of isomers (isolated molecules, 298.15 K)

C15H18 (±0.011 eV)

{"isomer": "Cc1ccc(/C=C\\[C@H]2C[C@H]2C2CC2)cc1", "enthalpy_above_the_lowest_of_these_ev": 0.056}
{"isomer": "Cc1ccc(/C=C/[C@H]2C[C@@H]2C2CC2)cc1", "enthalpy_above_the_lowest_of_these_ev": 0.000}
{"isomer": "Cc1ccc(/C=C/[C@H]2C[C@H]2C2CC2)cc1", "enthalpy_above_the_lowest_of_these_ev": 0.024}
{"isomer": "Cc1ccc(/C=C\\[C@H]2C[C@@H]2C2CC2)cc1", "enthalpy_above_the_lowest_of_these_ev": 0.010}

C11H23NO5S (±0.012 eV)

{"isomer": "CCO[C@H](O)[C@]1(N)CCCC[C@]1(CO)S(C)(=O)=O", "enthalpy_above_the_lowest_of_these_ev": 0.016}
{"isomer": "CCO[C@H](O)[C@]1(N)CCCC[C@@]1(CO)S(C)(=O)=O", "enthalpy_above_the_lowest_of_these_ev": 0.000}
{"isomer": "CCO[C@H](O)[C@@]1(N)CCCC[C@@]1(CO)S(C)(=O)=O", "enthalpy_above_the_lowest_of_these_ev": 0.076}
{"isomer": "CCO[C@H](O)[C@@]1(N)CCCC[C@]1(CO)S(C)(=O)=O", "enthalpy_above_the_lowest_of_these_ev": 0.189}

C6H7BrO4 (±0.02 eV)

{"isomer": "COC(=O)C(=O)/C=C\\[C@H](O)Br", "enthalpy_above_the_lowest_of_these_ev": 1.265}
{"isomer": "O=C(Br)/C=C/[C@H](O)CC(=O)O", "enthalpy_above_the_lowest_of_these_ev": 0.232}
{"isomer": "CC(=O)CC(=O)OC(=O)CBr", "enthalpy_above_the_lowest_of_these_ev": 0.168}
{"isomer": "O=C(O)CC(=O)/C=C\\[C@H](O)Br", "enthalpy_above_the_lowest_of_these_ev": 0.555}
{"isomer": "O=C(O)C/C(O)=C/C(=O)CBr", "enthalpy_above_the_lowest_of_these_ev": 0.000}
{"isomer": "CC(=O)O/C=C/C(=O)OCBr", "enthalpy_above_the_lowest_of_these_ev": 0.539}

C7H7F3O4 (±0.01 eV)

{"isomer": "COC(=O)/C=C\\C(=O)OCC(F)(F)F", "enthalpy_above_the_lowest_of_these_ev": 0.171}
{"isomer": "COC(=O)/C=C/C(=O)OCC(F)(F)F", "enthalpy_above_the_lowest_of_these_ev": 0.000}

C8H11ClO3 (±0.01 eV)

{"isomer": "CC(=O)C[C@H](O)/C=C\\C(=O)CCl", "enthalpy_above_the_lowest_of_these_ev": 0.017}
{"isomer": "CC(=O)C[C@H](O)/C=C/C(=O)CCl", "enthalpy_above_the_lowest_of_these_ev": 0.000}

C8H12O (±0.018 eV)

{"isomer": "CC(=O)[C@@H]1[C@H]2CCC[C@H]21", "enthalpy_above_the_lowest_of_these_ev": 0.000}
{"isomer": "C=CC(=O)CC1CCC1", "enthalpy_above_the_lowest_of_these_ev": 0.851}